**Calculated geometry and vibrations of Nc1csc(COC(=O)c2snc(Cl)c2N)c1Cl, C9H7Cl2N3O2S2 (isolated molecules, Å, at the energy minimum)**

25
Nc1csc(COC(=O)c2snc(Cl)c2N)c1Cl C9H7Cl2N3O2S2
H 3.022 -3.720 2.295
C 2.773 -2.260 0.929
N -1.590 3.430 -1.577
C -2.123 2.857 -0.466
Cl 0.454 -3.530 1.677
C -2.027 1.535 -0.079
H 4.298 -1.012 -0.040
C -1.241 0.529 -0.772
S 2.090 -0.766 -1.047
N 3.456 -2.867 1.977
H -1.036 -2.639 -0.497
C 1.377 -2.446 0.709
C -0.548 -1.720 -0.804
C 0.860 -1.715 -0.326
C 3.283 -1.365 0.026
S -2.940 1.284 1.354
O -0.578 0.757 -1.763
C -2.947 3.538 0.484
N -3.434 2.846 1.475
Cl -3.273 5.217 0.333
H -0.880 2.894 -2.049
H -1.499 4.431 -1.574
H 4.439 -2.996 1.807
H -0.602 -1.608 -1.884
O -1.334 -0.674 -0.189

Vibrational wavenumbers, cm⁻¹: 14, 24, 28, 70, 94, 104, 125, 172, 197, 229, 240, 245, 255, 272, 288, 288, 346, 382, 393, 397, 411, 445, 466, 512, 522, 546, 553, 567, 624, 637, 659, 702, 716, 737, 759, 788, 806, 840, 849, 887, 977, 1044, 1060, 1099, 1128, 1151, 1161, 1221, 1223, 1320, 1330, 1406, 1435, 1463, 1473, 1490, 1516, 1581, 1610, 1653, 1660, 1740, 3098, 3161, 3245, 3560, 3564, 3665, 3697
Zero-point energy: 4.396 eV
Entropy at 298.15 K (vibrations below 60 cm^-1 counted as 60): 565.5 J/(mol K)
Rotational constants (GHz): 0.627, 0.130, 0.120